**Car cut from silicon, H50Si38, heated, 1.5 ps at each temperature, calculated**

| temperature (K) | bonds left from before heating | pieces | outcome |
| --- | --- | --- | --- |
| 300 | 100% | 1 | holds its shape |
| 700 | 100% | 1 | holds its shape |
| 1100 | 100% | 1 | holds its shape |
| 1600 | 100% | 1 | holds its shape |
| 2200 | 100% | 1 | holds its shape |